**Calculated isomers (gas phase, 298.15 K)**

C5H8N2O3S (±0.02 eV)

isomer,relative enthalpy (eV)
CS(=O)(=O)c1cc(CO)[nH]n1,0.000
CS(=O)(=O)c1cc(CO)n[nH]1,0.001
COc1cc(S(C)(=O)=O)n[nH]1,0.349

C12H21NS (±0.03 eV)

isomer,relative enthalpy (eV)
C1CC[C@H]2S[C@H]3NCCC[C@H]3C[C@H]2C1,0.000
C1CC[C@H]2CCS[C@@]23NCCC[C@H]3C1,0.157
C[C@H]1CCN[C@H]2[C@@H]3CCSC[C@H]3C[C@H]21,0.215
C1CC[C@H]2C[C@H]3NCCC[C@@H]3[C@H]2SC1,0.296
C1CS[C@H]2CCC[C@H]3CNC[C@@H]3[C@H]2C1,0.436
C1CC[C@H]2SCC[C@H]3NCC[C@@]32CC1,0.464
C1CN[C@H]2CSCC[C@@H]3CCC[C@@]32C1,0.488
C1CN[C@H]2CCC[C@@]23CCC[C@H]3SC1,0.651
C1CC(NC[C@H]2C[C@H]3CCS[C@H]3C2)C1,1.211
CS[C@H]1CC[C@H]2[C@H]3CNCC[C@@H]3[C@H]2C1,1.467
C#C[C@]1(CC)C[C@H](NC)[C@@H](C)[C@@H]1SC,2.264
C#C[C@]1(N(C)C(C)C)CCC[C@@H](S)C1,2.355

C10H16O3 (±0.01 eV)

isomer,relative enthalpy (eV)
C=C[C@H](CO)C[C@@H](C=C)C(=O)OC,0.000
C=C[C@H](CO)C[C@H](C=C)C(=O)OC,0.062

C8H16O (±0.008 eV)

isomer,relative enthalpy (eV)
CC[C@H]1CC[C@H](OC)C1,0.000
CC[C@H]1CC[C@@H](OC)C1,0.000